## Calculated bonds broken and formed (isolated molecules, 298.15 K, bond dissociation enthalpies in kJ/mol, ±2 kJ/mol)

CC(=O)C1CCCC(C(=O)O)C1 + OO → CO + O=C(O)C1CCCC(C(=O)O)C1: ΔH -279.0 kJ/mol
  broken: C-C in CC(=O)C1CCCC(C(=O)O)C1 352.1, O-O in OO 209.5
  formed: C-O in CO 384.1, C-O in O=C(O)C1CCCC(C(=O)O)C1 456.5